**Conformers, computed (gas phase, atoms numbered as in the SMILES, hydrogens last, machine-learned potential, ±0.4 kJ/mol)**

**C=C(C)/C=C/C=C\C=C\C=O**

conformer: shape | relative energy (kJ/mol)
- 1: C1-C2-C4-C5 -180°; C4-C5-C6-C7 -180°; C6-C7-C8-C9 180°; C8-C9-C10-O11 -180° | 0.0
- 2: C1-C2-C4-C5 -180°; C4-C5-C6-C7 -180°; C6-C7-C8-C9 180°; C8-C9-C10-O11 0° | 6.6
- 3: C1-C2-C4-C5 180°; C4-C5-C6-C7 176°; C6-C7-C8-C9 -35°; C8-C9-C10-O11 -180° | 13.0
- 4: C1-C2-C4-C5 -179°; C4-C5-C6-C7 40°; C6-C7-C8-C9 -174°; C8-C9-C10-O11 -179° | 13.7
- 5: C1-C2-C4-C5 32°; C4-C5-C6-C7 180°; C6-C7-C8-C9 -180°; C8-C9-C10-O11 -1° | 20.3

**OC[C@@H](Br)Oc1ccccc1**

- 1: H12-O1-C2-C3 62°; O1-C2-C3-Br4 175°; C2-C3-O5-C6 161°; C3-O5-C6-C7 -172° | 0.0
- 2: H12-O1-C2-C3 -63°; O1-C2-C3-Br4 61°; C2-C3-O5-C6 163°; C3-O5-C6-C7 -174° | 1.3
- 3: H12-O1-C2-C3 -62°; O1-C2-C3-Br4 61°; C2-C3-O5-C6 165°; C3-O5-C6-C7 112° | 5.9
- 4: H12-O1-C2-C3 -63°; O1-C2-C3-Br4 64°; C2-C3-O5-C6 -44°; C3-O5-C6-C7 -88° | 15.6

**CC(=O)c1cccc(C#N)n1**

- 1: C1-C2-C4-C5 180° | 0.0
- 2: C1-C2-C4-C5 0° | 26.2